Calculated acidities (isolated molecules, 298.15 K, from a machine-learned potential, ±2 kJ/mol)

**O=CN1CCC(CO)C1**

ion formed	atom	deprotonation enthalpy (kJ/mol)
O=CN1CCC(C[O-])C1	O	1523

**NC1CCC(=O)N1**

ion formed	atom	deprotonation enthalpy (kJ/mol)
NC1CCC(=O)[N-]1	N	1499
NC1C[CH-]C(=O)N1	C	1565
[NH-]C1CCC(=O)N1	N	1580

**CC(=O)Nc1ccncc1N(C)C1NCNC2CCSC21**

ion formed	atom	deprotonation enthalpy (kJ/mol)
CC(=O)[N-]c1ccncc1N(C)C1NCNC2CCSC21	N	1456
[CH2-]C(=O)Nc1ccncc1N(C)C1NCNC2CCSC21	C	1521
CC(=O)Nc1ccncc1N(C)C1NC[N-]C2CCSC21	N	1526